Relaxed molecules, calculated positions (Å). Atoms in no particular order

atom,x (Å),y (Å),z (Å)
H1,0.297,1.376,-0.938
H2,0.289,-1.415,-0.260
H3,-1.089,-0.767,0.631
C4,-0.135,-0.512,0.177
N5,0.751,0.001,1.157
C6,-0.370,0.498,-0.937
O7,-1.226,0.333,-1.762
C8,1.483,0.484,1.933

Bonds of each atom but hydrogen, with their lengths:
C4: H2 1.089, H3 1.087, N5 1.417, C6 1.522
N5: C4 1.417, C8 1.171
C6: H1 1.103, C4 1.522, O7 1.200
O7: C6 1.200
C8: N5 1.171

Double bond: C6=O7
Triple bond: N5#C8

SMILES: [C-]#[N+]CC=O

Atoms in the order of the SMILES: C8, N5, C4, C6, O7


atom,x (Å),y (Å),z (Å)
N1,-3.867,-1.089,-1.400
H2,5.307,0.519,1.559
C3,-1.336,-0.172,-0.546
C4,4.509,1.254,1.651
C5,2.171,0.228,0.882
H6,-1.076,-2.228,0.090
C7,0.930,-0.343,0.487
H8,0.130,1.410,-0.322
H9,4.767,2.117,1.039
C10,-2.981,-1.902,-0.812
H11,0.792,-1.394,0.704
C12,-2.258,0.678,-1.157
H13,4.462,1.576,2.690
H14,-4.210,0.834,-2.037
C15,3.233,0.686,1.231
H16,-3.296,-2.930,-0.684
C17,-0.041,0.360,-0.122
C18,-3.490,0.180,-1.561
H19,-2.017,1.720,-1.318
C20,-1.728,-1.503,-0.375

Bonds of each atom but hydrogen, with their lengths:
N1: C10 1.339, C18 1.334
C3: C12 1.395, C17 1.463, C20 1.398
C4: H2 1.089, H9 1.089, H13 1.089, C15 1.458
C5: C7 1.422, C15 1.208
C7: C5 1.422, H11 1.082, C17 1.345
C10: N1 1.339, H16 1.083, C20 1.386
C12: C3 1.395, C18 1.389, H19 1.082
C15: C4 1.458, C5 1.208
C17: C3 1.463, C7 1.345, H8 1.082
C18: N1 1.334, C12 1.389, H14 1.083
C20: C3 1.398, H6 1.080, C10 1.386

Double bond: C7=C17
Triple bond: C5#C15
Aromatic bonds: N1:C10, N1:C18, C3:C12, C3:C20, C10:C20, C12:C18

C7=C17 E: C5 and C3 on opposite sides

SMILES: CC#C/C=C/c1ccncc1

Atoms in the order of the SMILES: C4, C15, C5, C7, C17, C3, C12, C18, N1, C10, C20


atom,x (Å),y (Å),z (Å)
C1,2.363,-0.067,0.359
H2,0.982,-1.597,-0.047
O3,0.932,1.177,-1.954
H4,-2.348,-0.054,2.256
H5,0.122,-0.059,1.704
O6,3.181,0.575,-0.261
H7,-3.527,-0.099,0.945
H8,1.763,-0.704,-2.204
H9,0.008,-0.609,-2.083
H10,2.558,-0.340,1.411
H11,-0.033,1.219,0.507
H12,-2.511,1.322,1.170
C13,0.938,-0.210,-1.683
C14,1.035,-0.510,-0.193
H15,-1.494,-1.453,0.363
C16,-0.075,0.137,0.645
H17,-1.704,-0.101,-0.735
C18,-1.471,-0.362,0.299
H19,1.806,1.498,-1.716
C20,-2.526,0.234,1.220

Bonds of each atom but hydrogen, with their lengths:
C1: O6 1.211, H10 1.104, C14 1.505
O3: C13 1.413, H19 0.961
O6: C1 1.211
C13: O3 1.413, H8 1.094, H9 1.088, C14 1.523
C14: C1 1.505, H2 1.098, C13 1.523, C16 1.534
C16: H5 1.095, H11 1.092, C14 1.534, C18 1.522
C18: H15 1.093, C16 1.522, H17 1.092, C20 1.522
C20: H4 1.090, H7 1.090, H12 1.089, C18 1.522

Double bond: C1=O6

C14 [C@H]: H2, C1, C13 anticlockwise seen from C16

SMILES: CCC[C@H](C=O)CO

Atoms in the order of the SMILES: C20, C18, C16, C14, C1, O6, C13, O3


atom,x (Å),y (Å),z (Å)
H1,1.220,1.254,-0.987
C2,1.068,-0.041,1.516
C3,-2.704,0.304,-0.705
C4,2.952,0.683,0.169
O5,0.344,-0.238,2.455
C6,-1.064,-1.939,-0.728
C7,1.822,2.262,1.812
C8,-2.389,-2.056,-1.123
H9,1.334,2.398,2.790
H10,-0.426,-2.814,-0.733
H11,3.473,1.582,-0.150
H12,2.933,0.556,2.390
N13,-5.690,-1.138,-1.845
H14,3.663,-0.143,0.190
H15,-3.349,1.171,-0.692
C16,-3.213,-0.931,-1.112
H17,-2.789,-3.010,-1.436
C18,0.891,-0.586,0.095
C19,2.316,0.853,1.541
H20,-0.996,1.366,0.005
C21,-0.543,-0.713,-0.324
C22,-4.584,-1.045,-1.516
O23,1.914,3.167,1.022
C24,1.771,0.344,-0.750
C25,-1.379,0.406,-0.315
H26,2.077,-0.117,-1.686
H27,1.350,-1.581,0.114

Bonds of each atom but hydrogen, with their lengths:
C2: O5 1.202, C18 1.532, C19 1.535
C3: H15 1.081, C16 1.396, C25 1.385
C4: H11 1.087, H14 1.090, C19 1.522, C24 1.534
O5: C2 1.202
C6: C8 1.388, H10 1.083, C21 1.392
C7: H9 1.101, C19 1.517, O23 1.205
C8: C6 1.388, C16 1.395, H17 1.081
N13: C22 1.158
C16: C3 1.396, C8 1.395, C22 1.434
C18: C2 1.532, C21 1.499, C24 1.534, H27 1.096
C19: C2 1.535, C4 1.522, C7 1.517, H12 1.091
C21: C6 1.392, C18 1.499, C25 1.397
C22: N13 1.158, C16 1.434
O23: C7 1.205
C24: H1 1.090, C4 1.534, C18 1.534, H26 1.087
C25: C3 1.385, H20 1.082, C21 1.397

Double bonds: C2=O5, C7=O23
Triple bond: N13#C22
Aromatic bonds: C3:C16, C3:C25, C6:C8, C6:C21, C8:C16, C21:C25

C19 [C@@H]: H12, C7, C2 clockwise seen from C4

SMILES: N#Cc1ccc([C@H]2CC[C@@H](C=O)C2=O)cc1

Atoms in the order of the SMILES: N13, C22, C16, C3, C25, C21, C18, C24, C4, C19, C7, O23, C2, O5, C6, C8